Torsional profiles, calculated (gas phase, the rest relaxed at each angle, atoms numbered as in the SMILES, hydrogens last, machine-learned potential, ±0.004 eV):

CC#CCSC

| C3-C4-S5-C6 angle (degrees) | relative energy (eV) |
| --- | --- |
| 0 | 0.129 |
| 30 | 0.066 |
| 60 | 0.000 |
| 90 | 0.063 |
| 120 | 0.133 |
| 150 | 0.093 |
| 180 | 0.049 |
| 210 | 0.093 |
| 240 | 0.133 |
| 270 | 0.063 |
| 300 | 0.000 |
| 330 | 0.066 |

CCc1nccc(N)n1

| C1-C2-C3-N4 angle (degrees) | relative energy (eV) |
| --- | --- |
| 0 | 0.017 |
| 30 | 0.020 |
| 60 | 0.009 |
| 90 | 0.000 |
| 120 | 0.007 |
| 150 | 0.023 |
| 180 | 0.024 |
| 210 | 0.023 |
| 240 | 0.007 |
| 270 | 0.000 |
| 300 | 0.009 |
| 330 | 0.020 |